## Bond lengths and angles of CN(C)c1ccc(O)cc1 (calculated, isolated molecules, atoms numbered as in the SMILES, hydrogens last)

bond    length (Å)
C1-N2   1.449
N2-C3   1.448
N2-C4   1.401
C4:C5   1.401
C5:C6   1.391
C6:C7   1.387
C7-O8   1.370
C7:C9   1.387
C9:C10  1.388
C10:C4  1.404

angle      value (degrees)
C1-N2-C3   114.2
C1-N2-C4   116.3
C3-N2-C4   116.5
N2-C4-C5   121.3
N2-C4-C10  121.5
C5-C4-C10  117.2
C4-C5-C6   121.2
C5-C6-C7   120.6
C6-C7-O8   123.0
C6-C7-C9   119.1
O8-C7-C9   117.9
C7-C9-C10  120.4
C9-C10-C4  121.5